Calculated proton affinities (isolated molecules, 298.15 K, from a machine-learned potential, ±0.02 eV)

CC(=O)NC1CCN(C(N)=O)C(=O)C1:

ion formed: atom | proton affinity (eV)
- CC(=O)NC1CCN(C(N)=O)C(=[OH+])C1: O | 9.524
- CC(=O)NC1CCN(C(N)=[OH+])C(=O)C1: O | 9.426
- CC(=[OH+])NC1CCN(C(N)=O)C(=O)C1: O | 9.235

CC#CCNC(=O)CF:

- CC#CCNC(=[OH+])CF: O | 9.128